Calculated reaction enthalpies from bond strengths (gas phase, 298.15 K, bond dissociation enthalpies in kcal/mol, from a machine-learned potential, ±0.5 kcal/mol):

O=C(O)c1cnc(F)nc1 + hydrogen chloride (Cl) -> O=C(O)c1cnc(F)nc1Cl + hydrogen ([H][H]): ΔH 18.8 kcal/mol
  broken: C-H in O=C(O)c1cnc(F)nc1 110.1, Cl-H in hydrogen chloride (Cl) 103.0
  formed: C-Cl in O=C(O)c1cnc(F)nc1Cl 90.2, H-H in hydrogen ([H][H]) 104.1